Deprotonation enthalpies of COC(=O)N1CCC(S(C)(=O)=O)CC1=O, computed (gas phase, 298.15 K, machine-learned potential, ±0.6 kcal/mol):

ion formed,atom,deprotonation enthalpy (kcal/mol)
COC(=O)N1CCC(S(C)(=O)=O)[CH-]C1=O,C,344.5
[CH2-]S(=O)(=O)C1CCN(C(=O)OC)C(=O)C1,C,355.3
COC(=O)N1CC[C-](S(C)(=O)=O)CC1=O,C,357.2